Isomers of C15H17ClO (calculated, gas phase, 298.15 K, machine-learned potential, ±3 kJ/mol)

| isomer | enthalpy above the lowest of these (kJ/mol) |
| --- | --- |
| C=C[C@@H](OC/C=C/C1CC1)c1ccc(Cl)cc1 | 229.1 |
| C=C[C@H](C[C@H](C=C)[C@H]1CO1)c1ccc(Cl)cc1 | 216.7 |
| C=CC[C@@H](C=C)OC/C=C/c1ccc(Cl)cc1 | 196.7 |
| CC(=O)C[C@@H]1CCC=C[C@H]1c1ccc(Cl)cc1 | 0.0 |